Calculated bond dissociation enthalpy by substituent (isolated molecules, 298.15 K, machine-learned potential, ±0.5 kcal/mol)

| substituent | molecule | product | bond dissociation enthalpy (kcal/mol) |
| --- | --- | --- | --- |
| propargyl | C#CCc1ccc(Cl)o1 | C#CCc1[c]cc(Cl)o1 + [H] | 119.2 |
| tert-butyl | CC(C)(C)c1ccc(Cl)o1 | CC(C)(C)c1[c]cc(Cl)o1 + [H] | 119.6 |
| aminomethyl | NCc1ccc(Cl)o1 | NCc1[c]cc(Cl)o1 + [H] | 119.9 |
| H | Clc1ccco1 | Clc1c[c]co1 + [H] | 120.0 |
| 2-hydroxyethyl | OCCc1ccc(Cl)o1 | OCCc1[c]cc(Cl)o1 + [H] | 120.1 |
| methoxycarbonyl | COC(=O)c1ccc(Cl)o1 | COC(=O)c1[c]cc(Cl)o1 + [H] | 121.0 |
| cyano | N#Cc1ccc(Cl)o1 | N#Cc1[c]cc(Cl)o1 + [H] | 121.1 |
| acetyl | CC(=O)c1ccc(Cl)o1 | CC(=O)c1[c]cc(Cl)o1 + [H] | 121.1 |

| substituent | molecule | product | bond dissociation enthalpy (kcal/mol) |
| --- | --- | --- | --- |
| dihydroxyboryl | OB(O)c1ccc(Cl)cc1 | OB(O)c1[c]cc(Cl)cc1 + [H] | 110.5 |
| methylthio | CSc1ccc(Cl)cc1 | CSc1[c]cc(Cl)cc1 + [H] | 111.5 |
| isopropyl | CC(C)c1ccc(Cl)cc1 | CC(C)c1[c]cc(Cl)cc1 + [H] | 112.2 |
| H | Clc1ccccc1 | Clc1c[c]ccc1 + [H] | 112.9 |
| hydroxy | Oc1ccc(Cl)cc1 | Oc1[c]cc(Cl)cc1 + [H] | 113.5 |
| methoxycarbonyl | COC(=O)c1ccc(Cl)cc1 | COC(=O)c1[c]cc(Cl)cc1 + [H] | 113.9 |
| bromo | Clc1ccc(Br)cc1 | Clc1c[c]c(Br)cc1 + [H] | 114.2 |
| methylsulfonyl | CS(=O)(=O)c1ccc(Cl)cc1 | CS(=O)(=O)c1[c]cc(Cl)cc1 + [H] | 114.7 |

| substituent | molecule | product | bond dissociation enthalpy (kcal/mol) |
| --- | --- | --- | --- |
| vinyl | C=CC(O)(CC(F)(F)F)OC | C=C[C](O)OC + [CH2]C(F)(F)F | 75.5 |
| 4-methylphenyl | COC(O)(CC(F)(F)F)c1ccc(C)cc1 | CO[C](O)c1ccc(C)cc1 + [CH2]C(F)(F)F | 80.9 |
| 4-aminophenyl | COC(O)(CC(F)(F)F)c1ccc(N)cc1 | CO[C](O)c1ccc(N)cc1 + [CH2]C(F)(F)F | 81.6 |
| methylthio | COC(O)(CC(F)(F)F)SC | CO[C](O)SC + [CH2]C(F)(F)F | 87.5 |
| ethyl | CCC(O)(CC(F)(F)F)OC | CC[C](O)OC + [CH2]C(F)(F)F | 88.5 |
| H | COC(O)CC(F)(F)F | CO[CH]O + [CH2]C(F)(F)F | 90.2 |